Enthalpies of homolysis of CCOC(OC1CCCCC1)[N+](=O)[O-], calculated (gas phase, 298.15 K, some bonds left out, ±0.6 kcal/mol):

{"bond": "C-C", "radicals_formed": "methyl radical ([CH3]) + [CH2]OC(OC1CCCCC1)[N+](=O)[O-]", "enthalpy_of_homolysis_kcal_per_mol": 91.8}
{"bond": "C-O", "radicals_formed": "CC[O] + O=[N+]([O-])[CH]OC1CCCCC1", "enthalpy_of_homolysis_kcal_per_mol": 83.9}
{"bond": "C-O", "radicals_formed": "CCO[CH][N+](=O)[O-] + [O]C1CCCCC1", "enthalpy_of_homolysis_kcal_per_mol": 85.6}
{"bond": "C-H", "radicals_formed": "[CH2]COC(OC1CCCCC1)[N+](=O)[O-] + hydrogen atom ([H])", "enthalpy_of_homolysis_kcal_per_mol": 103.3}
{"bond": "C-H", "radicals_formed": "C[CH]OC(OC1CCCCC1)[N+](=O)[O-] + hydrogen atom ([H])", "enthalpy_of_homolysis_kcal_per_mol": 97.4}
{"bond": "C-H", "radicals_formed": "CCO[C](OC1CCCCC1)[N+](=O)[O-] + hydrogen atom ([H])", "enthalpy_of_homolysis_kcal_per_mol": 92.5}
{"bond": "C-H", "radicals_formed": "CCOC(O[C]1CCCCC1)[N+](=O)[O-] + hydrogen atom ([H])", "enthalpy_of_homolysis_kcal_per_mol": 98.6}
{"bond": "C-H", "radicals_formed": "CCOC(OC1[CH]CCCC1)[N+](=O)[O-] + hydrogen atom ([H])", "enthalpy_of_homolysis_kcal_per_mol": 99.6}
{"bond": "C-H", "radicals_formed": "CCOC(OC1C[CH]CCC1)[N+](=O)[O-] + hydrogen atom ([H])", "enthalpy_of_homolysis_kcal_per_mol": 99.4}
{"bond": "C-H", "radicals_formed": "CCOC(OC1CC[CH]CC1)[N+](=O)[O-] + hydrogen atom ([H])", "enthalpy_of_homolysis_kcal_per_mol": 99.1}